## Isomers (computed, gas phase, 298.15 K, machine-learned potential, ±1.1 kJ/mol)

### C13H14O2S

isomer,enthalpy above the lowest of these (kJ/mol)
C=C[C@@H](S/C=C/Oc1ccccc1)[C@H]1CO1,3.6
C=C[C@@H](S/C=C/Oc1ccccc1)[C@@H]1CO1,2.0
C=C[C@@H](S/C=C\Oc1ccccc1)[C@H]1CO1,1.3
C=C[C@@H](S/C=C\Oc1ccccc1)[C@@H]1CO1,0.0

### C7H11ClF3NO3S2

isomer,enthalpy above the lowest of these (kJ/mol)
NS(=O)(=O)[C@@]1(S)C[C@H](Cl)C[C@@H](OC(F)(F)F)C1,10.6
NS(=O)(=O)[C@@]1(S)C[C@@H](Cl)C[C@H](OC(F)(F)F)C1,3.7
NS(=O)(=O)[C@@]1(S)C[C@H](Cl)C[C@H](OC(F)(F)F)C1,3.1
NS(=O)(=O)[C@@]1(S)C[C@@H](Cl)C[C@@H](OC(F)(F)F)C1,0.0

### C12H16

isomer,enthalpy above the lowest of these (kJ/mol)
CC/C(C)=C\c1ccc(C)cc1,0.3
CC/C(C)=C/c1ccc(C)cc1,0.0

### C9H16N4O3S

isomer,enthalpy above the lowest of these (kJ/mol)
OCC[C@@H]1CC[C@H](S)N[C@H](Oc2nnon2)C1,16.9
OCC[C@@H]1CC[C@H](S)N[C@@H](Oc2nnon2)C1,5.0
OCC[C@@H]1CC[C@@H](S)N[C@@H](Oc2nnon2)C1,4.8
OCC[C@@H]1CC[C@@H](S)N[C@H](Oc2nnon2)C1,0.0